Relaxed molecules, calculated positions (Å). Atoms in the order of the SMILES, hydrogens last

29
C12H13NO3
N 0.177 0.513 6.287
C 0.032 0.484 5.138
C -0.144 0.451 3.715
C -0.358 -0.765 3.064
C -0.528 -0.791 1.687
C -0.490 0.390 0.943
C -0.647 0.366 -0.552
C 0.691 0.195 -1.287
C 1.375 -1.134 -0.949
O 0.529 -2.262 -0.992
C 0.528 0.465 -2.789
C -0.516 -0.362 -3.490
O -0.650 -1.560 -3.404
O -1.303 0.379 -4.284
C -0.274 1.598 1.607
C -0.102 1.638 2.983
H -0.389 -1.680 3.639
H -0.677 -1.732 1.176
H -1.311 -0.451 -0.836
H -1.110 1.299 -0.879
H 1.372 0.974 -0.930
H 1.747 -1.082 0.074
H 2.241 -1.264 -1.606
H 0.148 -2.307 -1.878
H 1.471 0.258 -3.300
H 0.292 1.514 -2.955
H -1.914 -0.232 -4.717
H -0.250 2.520 1.040
H 0.059 2.577 3.492

Bonds of each atom but hydrogen, with their lengths:
N1: C2 1.158
C2: N1 1.158, C3 1.434
C3: C2 1.434, C4 1.396, C16 1.395
C4: C3 1.396, C5 1.388, H17 1.081
C5: C4 1.388, C6 1.396, H18 1.081
C6: C5 1.396, C7 1.503, C15 1.395
C7: C6 1.503, C8 1.536, H19 1.090, H20 1.092
C8: C7 1.536, C9 1.532, C11 1.535, H21 1.095
C9: C8 1.532, O10 1.411, H22 1.090, H23 1.095
O10: C9 1.411, H24 0.965
C11: C8 1.535, C12 1.505, H25 1.092, H26 1.088
C12: C11 1.505, O13 1.209, O14 1.341
O13: C12 1.209
O14: C12 1.341, H27 0.967
C15: C6 1.395, C16 1.387, H28 1.083
C16: C3 1.395, C15 1.387, H29 1.080

Double bond: C12=O13
Triple bond: N1#C2
Aromatic bonds: C3:C4, C3:C16, C4:C5, C5:C6, C6:C15, C15:C16

C8 [C@@H]: H21, C9, C11 clockwise seen from C7

SMILES: N#Cc1ccc(C[C@@H](CO)CC(=O)O)cc1


21
C5H10BNO4
N -2.241 0.386 0.794
C -1.575 -0.439 -0.217
C -0.365 0.275 -0.792
C 0.284 -0.591 -1.877
O 1.680 -0.285 -1.876
C 2.032 0.284 -0.704
O 3.184 0.471 -0.416
C 0.822 0.592 0.141
B 0.967 -0.049 1.621
O -0.094 -0.190 2.441
O 2.192 -0.382 2.092
H -2.501 1.283 0.405
H -3.093 -0.056 1.110
H -1.257 -1.365 0.265
H -2.239 -0.711 -1.045
H -0.707 1.205 -1.251
H -0.099 -0.395 -2.874
H 0.170 -1.654 -1.652
H 0.872 1.667 0.343
H -0.921 0.131 2.036
H 2.890 -0.176 1.459

Bonds of each atom but hydrogen, with their lengths:
N1: C2 1.465, H12 1.012, H13 1.011
C2: N1 1.465, C3 1.518, H14 1.091, H15 1.096
C3: C2 1.518, C4 1.532, C8 1.543, H16 1.092
C4: C3 1.532, O5 1.429, H17 1.086, H18 1.093
O5: C4 1.429, C6 1.350
C6: O5 1.350, O7 1.202, C8 1.508
O7: C6 1.202
C8: C3 1.543, C6 1.508, B9 1.619, H19 1.095
B9: C8 1.619, O10 1.348, O11 1.354
O10: B9 1.348, H20 0.975
O11: B9 1.354, H21 0.965

Double bond: C6=O7

SMILES: NC[C@@H]1COC(=O)[C@@H]1B(O)O


27
C9H14O3S
O 1.498 -2.134 -2.431
C 1.749 -2.670 -1.124
C 1.729 -1.548 -0.107
C 0.360 -0.982 0.272
C -0.346 -0.173 -0.806
O -0.896 -0.994 -1.828
C -1.544 0.604 -0.256
O -2.234 1.214 -1.330
C -1.153 1.659 0.724
C -1.331 1.654 2.079
C -0.783 2.803 2.714
C -0.200 3.655 1.822
S -0.322 3.076 0.216
H 1.607 -2.835 -3.074
H 2.729 -3.147 -1.119
H 0.993 -3.420 -0.878
H 2.379 -0.746 -0.464
H 2.190 -1.943 0.801
H -0.309 -1.792 0.578
H 0.499 -0.334 1.139
H 0.351 0.551 -1.246
H -0.152 -1.404 -2.292
H -2.196 -0.112 0.262
H -2.211 0.566 -2.043
H -1.843 0.857 2.597
H -0.830 2.991 3.776
H 0.268 4.604 2.019

Bonds of each atom but hydrogen, with their lengths:
O1: C2 1.435, H14 0.957
C2: O1 1.435, C3 1.514, H15 1.090, H16 1.093
C3: C2 1.514, C4 1.529, H17 1.092, H18 1.092
C4: C3 1.529, C5 1.522, H19 1.094, H20 1.091
C5: C4 1.522, O6 1.422, C7 1.530, H21 1.097
O6: C5 1.422, H22 0.968
C7: C5 1.530, O8 1.415, C9 1.492, H23 1.098
O8: C7 1.415, H24 0.964
C9: C7 1.492, C10 1.367, S13 1.719
C10: C9 1.367, C11 1.423, H25 1.080
C11: C10 1.423, C12 1.364, H26 1.080
C12: C11 1.364, S13 1.712, H27 1.076
S13: C9 1.719, C12 1.712

Aromatic bonds: C9:C10, C9:S13, C10:C11, C11:C12, C12:S13

C5 [C@@H]: H21, O6, C7 clockwise seen from C4
C7 [C@H]: H23, O8, C9 anticlockwise seen from C5

SMILES: OCCC[C@@H](O)[C@H](O)c1cccs1


18
C5H8N2O3
N 0.148 -0.290 2.364
C -0.504 -1.358 1.624
C -0.927 -0.939 0.231
O -1.091 -1.761 -0.642
C -1.199 0.532 -0.050
C -0.459 0.952 -1.285
O -0.950 1.495 -2.245
C 1.051 0.658 -1.254
N 1.685 1.035 -2.370
O 1.563 0.140 -0.277
H 0.298 -0.569 3.322
H 1.050 -0.096 1.948
H 0.082 -2.272 1.499
H -1.425 -1.632 2.146
H -0.874 1.135 0.798
H -2.264 0.670 -0.225
H 2.669 0.871 -2.467
H 1.147 1.434 -3.119

Bonds of each atom but hydrogen, with their lengths:
N1: C2 1.454, H11 1.009, H12 1.012
C2: N1 1.454, C3 1.515, H13 1.093, H14 1.094
C3: C2 1.515, O4 1.210, C5 1.522
O4: C3 1.210
C5: C3 1.522, C6 1.500, H15 1.090, H16 1.088
C6: C5 1.500, O7 1.207, C8 1.539
O7: C6 1.207
C8: C6 1.539, N9 1.338, O10 1.219
N9: C8 1.338, H17 1.002, H18 1.005
O10: C8 1.219

Double bonds: C3=O4, C6=O7, C8=O10

SMILES: NCC(=O)CC(=O)C(N)=O


19
C8H8O3
C 0.585 -1.183 -2.847
C 0.157 -1.218 -1.721
C -0.375 -1.240 -0.367
C -1.762 -0.599 -0.247
O -1.892 -0.277 1.144
C -0.674 -0.109 1.702
O -0.523 0.243 2.834
C 0.414 -0.441 0.686
C 1.036 0.817 0.136
C 1.143 2.051 0.911
O 0.135 1.901 -0.103
H 0.961 -1.155 -3.839
H -0.443 -2.275 -0.028
H -2.570 -1.274 -0.510
H -1.824 0.317 -0.832
H 1.185 -1.039 1.169
H 1.747 0.651 -0.665
H 1.927 2.752 0.658
H 0.769 2.078 1.924

Bonds of each atom but hydrogen, with their lengths:
C1: C2 1.205, H12 1.061
C2: C1 1.205, C3 1.455
C3: C2 1.455, C4 1.533, C8 1.539, H13 1.091
C4: C3 1.533, O5 1.434, H14 1.085, H15 1.089
O5: C4 1.434, C6 1.350
C6: O5 1.350, O7 1.195, C8 1.525
O7: C6 1.195
C8: C3 1.539, C6 1.525, C9 1.507, H16 1.089
C9: C8 1.507, C10 1.461, O11 1.430, H17 1.084
C10: C9 1.461, O11 1.438, H18 1.082, H19 1.080
O11: C9 1.430, C10 1.438

Double bond: C6=O7
Triple bond: C1#C2

SMILES: C#C[C@@H]1COC(=O)[C@@H]1[C@@H]1CO1


19
C7H9NO2
N 2.009 -2.375 0.587
C 1.308 -1.462 0.700
C 0.390 -0.323 0.817
C -0.095 0.123 -0.567
C 1.036 0.698 -1.366
C 0.871 1.917 -2.153
O 1.536 1.950 -0.886
C -0.723 -0.690 1.781
C -2.034 -1.159 1.343
O -1.840 0.186 1.799
H 0.949 0.506 1.258
H -0.867 0.879 -0.422
H -0.526 -0.722 -1.105
H 1.816 0.003 -1.661
H 1.510 2.094 -3.007
H -0.096 2.404 -2.169
H -0.377 -0.993 2.762
H -2.249 -1.252 0.286
H -2.618 -1.785 2.004

Bonds of each atom but hydrogen, with their lengths:
N1: C2 1.157
C2: N1 1.157, C3 1.468
C3: C2 1.468, C4 1.533, C8 1.517, H11 1.093
C4: C3 1.533, C5 1.499, H12 1.090, H13 1.091
C5: C4 1.499, C6 1.460, O7 1.431, H14 1.086
C6: C5 1.460, O7 1.431, H15 1.081, H16 1.083
O7: C5 1.431, C6 1.431
C8: C3 1.517, C9 1.460, O10 1.420, H17 1.083
C9: C8 1.460, O10 1.433, H18 1.083, H19 1.082
O10: C8 1.420, C9 1.433

Triple bond: N1#C2

C3 [C@@H]: H11, C4, C8 clockwise seen from C2

SMILES: N#C[C@@H](C[C@H]1CO1)[C@@H]1CO1


21
C7H13N
C 0.585 -1.004 2.219
C 0.270 -1.718 0.910
C -0.980 -1.178 0.273
N -1.215 -1.308 -1.178
C -0.969 0.024 -0.589
C 0.274 0.778 -0.902
C 0.364 2.217 -0.476
C 0.206 1.873 -1.931
H 1.474 -1.414 2.692
H -0.243 -1.101 2.921
H 0.748 0.060 2.043
H 1.111 -1.620 0.221
H 0.143 -2.788 1.089
H -1.880 -1.352 0.853
H -0.354 -1.624 -1.615
H -1.858 0.646 -0.583
H 1.195 0.213 -0.871
H -0.492 2.634 0.035
H 1.320 2.589 -0.142
H -0.754 2.058 -2.388
H 1.056 2.014 -2.580

Bonds of each atom but hydrogen, with their lengths:
C1: C2 1.524, H9 1.087, H10 1.090, H11 1.091
C2: C1 1.524, C3 1.503, H12 1.092, H13 1.092
C3: C2 1.503, N4 1.476, C5 1.479, H14 1.085
N4: C3 1.476, C5 1.477, H15 1.016
C5: C3 1.479, N4 1.477, C6 1.487, H16 1.085
C6: C5 1.487, C7 1.503, C8 1.504, H17 1.081
C7: C6 1.503, C8 1.503, H18 1.081, H19 1.079
C8: C6 1.504, C7 1.503, H20 1.079, H21 1.079

SMILES: CC[C@@H]1N[C@@H]1C1CC1


18
C4H8N2O4
C 0.170 -0.275 -1.802
N 0.075 0.514 -0.571
C -1.130 1.344 -0.514
N 0.236 -0.275 0.584
C 1.365 0.020 1.354
O 1.641 -0.571 2.377
O 2.099 0.996 0.863
C -0.709 -1.289 0.903
O -1.652 -1.485 0.189
O -0.460 -1.960 2.008
H 0.238 0.423 -2.634
H -0.692 -0.926 -1.938
H 1.079 -0.870 -1.768
H -1.123 1.908 0.417
H -2.040 0.749 -0.579
H -1.087 2.043 -1.347
H 1.622 1.265 0.044
H 0.370 -1.610 2.415

Bonds of each atom but hydrogen, with their lengths:
C1: N2 1.465, H11 1.088, H12 1.089, H13 1.087
N2: C1 1.465, C3 1.464, N4 1.408
C3: N2 1.464, H14 1.089, H15 1.089, H16 1.088
N4: N2 1.408, C5 1.398, C8 1.422
C5: N4 1.398, O6 1.213, O7 1.316
O6: C5 1.213
O7: C5 1.316, H17 0.985
C8: N4 1.422, O9 1.199, O10 1.317
O9: C8 1.199
O10: C8 1.317, H18 0.988

Double bonds: C5=O6, C8=O9

SMILES: CN(C)N(C(=O)O)C(=O)O